Enthalpies of isomers, computed (isolated molecules, 298.15 K):

C6H4F3NO2S (±0.01 eV)

| isomer | relative enthalpy (eV) |
| --- | --- |
| O/N=C\c1ccsc1OC(F)(F)F | 0.061 |
| O/N=C/c1ccsc1OC(F)(F)F | 0.000 |

C9H15F2N3O4 (±0.012 eV)

| isomer | relative enthalpy (eV) |
| --- | --- |
| CC(=O)[C@@]1(CN)C[C@@H]([N+](=O)[O-])[C@@H](C(F)F)[C@H]1NO | 0.241 |
| CC(=O)[C@@]1(CN)C[C@@H]([N+](=O)[O-])[C@@H](C(F)F)[C@@H]1NO | 0.061 |
| CC(=O)[C@@]1(CN)C[C@H]([N+](=O)[O-])[C@@H](C(F)F)[C@H]1NO | 0.009 |
| CC(=O)[C@@]1(CN)C[C@@H]([N+](=O)[O-])[C@H](C(F)F)[C@H]1NO | 0.000 |

C17H20BrF2NO2S (±0.015 eV)

| isomer | relative enthalpy (eV) |
| --- | --- |
| O=C(Cc1cccc(NO)c1)[C@@H]1CC[C@@H]2SC[C@H](Br)[C@H](C(F)F)[C@@H]21 | 0.301 |
| O=C(Cc1cccc(NO)c1)[C@@H]1CC[C@@H]2SC[C@@H](Br)[C@H](C(F)F)[C@@H]21 | 0.267 |
| O=C(Cc1cccc(NO)c1)[C@@H]1CC[C@@H]2SC[C@@H](Br)[C@@H](C(F)F)[C@@H]21 | 0.123 |
| O=C(Cc1cccc(NO)c1)[C@@H]1CC[C@@H]2SC[C@@H](Br)[C@H](C(F)F)[C@H]21 | 0.000 |

C14H24O3S (±0.012 eV)

| isomer | relative enthalpy (eV) |
| --- | --- |
| C1CO[C@@H](OC[C@H]2CCC[C@@H]3SCC[C@@H]3CO2)C1 | 0.069 |
| C1CO[C@@H](OC[C@@H]2CCC[C@H]3SCC[C@H]3CO2)C1 | 0.048 |
| C1CO[C@@H](OC[C@@H]2CCC[C@@H]3SCC[C@@H]3CO2)C1 | 0.044 |
| C1CO[C@@H](OC[C@@H]2CCC[C@H]3SCC[C@@H]3CO2)C1 | 0.000 |

C12H16NOP (±0.011 eV)

| isomer | relative enthalpy (eV) |
| --- | --- |
| Cc1ccc([C@@H]2C(=O)N[C@@H]2P(C)C)cc1 | 0.003 |
| Cc1ccc([C@@H]2C(=O)N[C@H]2P(C)C)cc1 | 0.000 |

C18H18N2O3 (±0.014 eV)

| isomer | relative enthalpy (eV) |
| --- | --- |
| C=C[C@@H]1CC[C@](NC)(C(=O)c2ccc(C#N)cc2)[C@H](C#CO)O1 | 0.161 |
| C=C[C@@H]1CC[C@@](NC)(C(=O)c2ccc(C#N)cc2)[C@H](C#CO)O1 | 0.067 |
| C=C[C@@H]1CC[C@](NC)(C(=O)c2ccc(C#N)cc2)[C@@H](C#CO)O1 | 0.048 |
| C=C[C@@H]1CC[C@@](NC)(C(=O)c2ccc(C#N)cc2)[C@@H](C#CO)O1 | 0.000 |

C7H6N6O2 (±0.03 eV)

| isomer | relative enthalpy (eV) |
| --- | --- |
| CN(O)c1nnc(C#CNO)nc1C#N | 6.304 |
| Cc1cnnc(C(=O)Cc2nnno2)n1 | 2.699 |
| O=C(Cn1nnc(O)n1)c1ccncn1 | 0.996 |
| CC(=O)Nc1nncc(C(=O)NC#N)n1 | 0.189 |
| O=C(Nc1cncnc1)Nc1ncon1 | 0.000 |

C8H13NO3 (±0.01 eV)

| isomer | relative enthalpy (eV) |
| --- | --- |
| NC[C@@H](O)[C@@H](O)Cc1ccco1 | 0.048 |
| NC[C@@H](O)[C@H](O)Cc1ccco1 | 0.000 |